Bond dissociation enthalpy by substituent (computed, isolated molecules, 298.15 K, ±2 kJ/mol):

{"substituent": "acetamido", "molecule": "CC(=O)NC1CN(C(C)C)CCO1", "product": "CC(=O)NC1CN(C(C)C)C[CH]O1 + [H]", "bond_dissociation_enthalpy_kj_per_mol": 401.9}
{"substituent": "hydroxy", "molecule": "CC(C)N1CCOC(O)C1", "product": "CC(C)N1C[CH]OC(O)C1 + [H]", "bond_dissociation_enthalpy_kj_per_mol": 404.4}
{"substituent": "amino", "molecule": "CC(C)N1CCOC(N)C1", "product": "CC(C)N1C[CH]OC(N)C1 + [H]", "bond_dissociation_enthalpy_kj_per_mol": 405.7}
{"substituent": "benzyl", "molecule": "CC(C)N1CCOC(Cc2ccccc2)C1", "product": "CC(C)N1C[CH]OC(Cc2ccccc2)C1 + [H]", "bond_dissociation_enthalpy_kj_per_mol": 406.0}
{"substituent": "aminomethyl", "molecule": "CC(C)N1CCOC(CN)C1", "product": "CC(C)N1C[CH]OC(CN)C1 + [H]", "bond_dissociation_enthalpy_kj_per_mol": 406.3}
{"substituent": "cyclopropyl", "molecule": "CC(C)N1CCOC(C2CC2)C1", "product": "CC(C)N1C[CH]OC(C2CC2)C1 + [H]", "bond_dissociation_enthalpy_kj_per_mol": 406.3}
{"substituent": "isopropyl", "molecule": "CC(C)C1CN(C(C)C)CCO1", "product": "CC(C)C1CN(C(C)C)C[CH]O1 + [H]", "bond_dissociation_enthalpy_kj_per_mol": 406.8}
{"substituent": "vinyl", "molecule": "C=CC1CN(C(C)C)CCO1", "product": "C=CC1CN(C(C)C)C[CH]O1 + [H]", "bond_dissociation_enthalpy_kj_per_mol": 407.2}
{"substituent": "methoxycarbonyl", "molecule": "COC(=O)C1CN(C(C)C)CCO1", "product": "COC(=O)C1CN(C(C)C)C[CH]O1 + [H]", "bond_dissociation_enthalpy_kj_per_mol": 407.7}
{"substituent": "acetyl", "molecule": "CC(=O)C1CN(C(C)C)CCO1", "product": "CC(=O)C1CN(C(C)C)C[CH]O1 + [H]", "bond_dissociation_enthalpy_kj_per_mol": 407.9}
{"substituent": "mercapto", "molecule": "CC(C)N1CCOC(S)C1", "product": "CC(C)N1C[CH]OC(S)C1 + [H]", "bond_dissociation_enthalpy_kj_per_mol": 407.9}
{"substituent": "methylthio", "molecule": "CSC1CN(C(C)C)CCO1", "product": "CSC1CN(C(C)C)C[CH]O1 + [H]", "bond_dissociation_enthalpy_kj_per_mol": 408.2}
{"substituent": "ethynyl", "molecule": "C#CC1CN(C(C)C)CCO1", "product": "C#CC1CN(C(C)C)C[CH]O1 + [H]", "bond_dissociation_enthalpy_kj_per_mol": 408.2}
{"substituent": "carbamoyl", "molecule": "CC(C)N1CCOC(C(N)=O)C1", "product": "CC(C)N1C[CH]OC(C(N)=O)C1 + [H]", "bond_dissociation_enthalpy_kj_per_mol": 408.5}
{"substituent": "trifluoromethyl", "molecule": "CC(C)N1CCOC(C(F)(F)F)C1", "product": "CC(C)N1C[CH]OC(C(F)(F)F)C1 + [H]", "bond_dissociation_enthalpy_kj_per_mol": 409.5}
{"substituent": "carboxy", "molecule": "CC(C)N1CCOC(C(=O)O)C1", "product": "CC(C)N1C[CH]OC(C(=O)O)C1 + [H]", "bond_dissociation_enthalpy_kj_per_mol": 412.6}
{"substituent": "fluoro", "molecule": "CC(C)N1CCOC(F)C1", "product": "CC(C)N1C[CH]OC(F)C1 + [H]", "bond_dissociation_enthalpy_kj_per_mol": 413.8}
{"substituent": "chloro", "molecule": "CC(C)N1CCOC(Cl)C1", "product": "CC(C)N1C[CH]OC(Cl)C1 + [H]", "bond_dissociation_enthalpy_kj_per_mol": 415.8}
{"substituent": "methylsulfonyl", "molecule": "CC(C)N1CCOC(S(C)(=O)=O)C1", "product": "CC(C)N1C[CH]OC(S(C)(=O)=O)C1 + [H]", "bond_dissociation_enthalpy_kj_per_mol": 416.6}
{"substituent": "hydroxymethyl", "molecule": "CC(C)N1CCOC(CO)C1", "product": "CC(C)N1C[CH]OC(CO)C1 + [H]", "bond_dissociation_enthalpy_kj_per_mol": 424.0}

{"substituent": "amino", "molecule": "Nc1c[nH]c2cc(C=O)ccc12", "product": "NC1=C[N]c2cc(C=O)ccc21 + [H]", "bond_dissociation_enthalpy_kj_per_mol": 338.0}
{"substituent": "hydroxy", "molecule": "O=Cc1ccc2c(O)c[nH]c2c1", "product": "O=Cc1ccc2c(c1)[N]C=C2O + [H]", "bond_dissociation_enthalpy_kj_per_mol": 355.1}
{"substituent": "methoxy", "molecule": "COc1c[nH]c2cc(C=O)ccc12", "product": "COC1=C[N]c2cc(C=O)ccc21 + [H]", "bond_dissociation_enthalpy_kj_per_mol": 356.2}
{"substituent": "mercapto", "molecule": "O=Cc1ccc2c(S)c[nH]c2c1", "product": "O=Cc1ccc2c(c1)[N]C=C2S + [H]", "bond_dissociation_enthalpy_kj_per_mol": 367.8}
{"substituent": "phenyl", "molecule": "O=Cc1ccc2c(-c3ccccc3)c[nH]c2c1", "product": "O=Cc1ccc2c(c1)[N]C=C2c1ccccc1 + [H]", "bond_dissociation_enthalpy_kj_per_mol": 372.5}
{"substituent": "fluoro", "molecule": "O=Cc1ccc2c(F)c[nH]c2c1", "product": "O=Cc1ccc2c(c1)[N]C=C2F + [H]", "bond_dissociation_enthalpy_kj_per_mol": 374.4}
{"substituent": "acetoxy", "molecule": "CC(=O)Oc1c[nH]c2cc(C=O)ccc12", "product": "CC(=O)OC1=C[N]c2cc(C=O)ccc21 + [H]", "bond_dissociation_enthalpy_kj_per_mol": 376.1}
{"substituent": "ethynyl", "molecule": "C#Cc1c[nH]c2cc(C=O)ccc12", "product": "C#CC1=C[N]c2cc(C=O)ccc21 + [H]", "bond_dissociation_enthalpy_kj_per_mol": 377.0}
{"substituent": "methyl", "molecule": "Cc1c[nH]c2cc(C=O)ccc12", "product": "CC1=C[N]c2cc(C=O)ccc21 + [H]", "bond_dissociation_enthalpy_kj_per_mol": 382.4}
{"substituent": "isopropyl", "molecule": "CC(C)c1c[nH]c2cc(C=O)ccc12", "product": "CC(C)C1=C[N]c2cc(C=O)ccc21 + [H]", "bond_dissociation_enthalpy_kj_per_mol": 383.8}
{"substituent": "benzyl", "molecule": "O=Cc1ccc2c(Cc3ccccc3)c[nH]c2c1", "product": "O=Cc1ccc2c(c1)[N]C=C2Cc1ccccc1 + [H]", "bond_dissociation_enthalpy_kj_per_mol": 383.8}
{"substituent": "hydroxymethyl", "molecule": "O=Cc1ccc2c(CO)c[nH]c2c1", "product": "O=Cc1ccc2c(c1)[N]C=C2CO + [H]", "bond_dissociation_enthalpy_kj_per_mol": 390.0}
{"substituent": "H", "molecule": "O=Cc1ccc2cc[nH]c2c1", "product": "O=Cc1ccc2c(c1)[N]C=C2 + [H]", "bond_dissociation_enthalpy_kj_per_mol": 393.2}
{"substituent": "carbamoyl", "molecule": "NC(=O)c1c[nH]c2cc(C=O)ccc12", "product": "NC(=O)C1=C[N]c2cc(C=O)ccc21 + [H]", "bond_dissociation_enthalpy_kj_per_mol": 394.3}
{"substituent": "cyano", "molecule": "N#Cc1c[nH]c2cc(C=O)ccc12", "product": "N#CC1=C[N]c2cc(C=O)ccc21 + [H]", "bond_dissociation_enthalpy_kj_per_mol": 395.7}
{"substituent": "acetyl", "molecule": "CC(=O)c1c[nH]c2cc(C=O)ccc12", "product": "CC(=O)C1=C[N]c2cc(C=O)ccc21 + [H]", "bond_dissociation_enthalpy_kj_per_mol": 398.3}
{"substituent": "methoxycarbonyl", "molecule": "COC(=O)c1c[nH]c2cc(C=O)ccc12", "product": "COC(=O)C1=C[N]c2cc(C=O)ccc21 + [H]", "bond_dissociation_enthalpy_kj_per_mol": 400.6}
{"substituent": "formyl", "molecule": "O=Cc1ccc2c(C=O)c[nH]c2c1", "product": "O=CC1=C[N]c2cc(C=O)ccc21 + [H]", "bond_dissociation_enthalpy_kj_per_mol": 401.9}
{"substituent": "trifluoromethyl", "molecule": "O=Cc1ccc2c(C(F)(F)F)c[nH]c2c1", "product": "O=Cc1ccc2c(c1)[N]C=C2C(F)(F)F + [H]", "bond_dissociation_enthalpy_kj_per_mol": 406.2}
{"substituent": "methylsulfonyl", "molecule": "CS(=O)(=O)c1c[nH]c2cc(C=O)ccc12", "product": "CS(=O)(=O)C1=C[N]c2cc(C=O)ccc21 + [H]", "bond_dissociation_enthalpy_kj_per_mol": 409.8}

{"substituent": "methylthio", "molecule": "CSC(N)C(=O)OCC(C)=O", "product": "CSC(N)C(=O)O[CH]C(C)=O + [H]", "bond_dissociation_enthalpy_kj_per_mol": 372.3}
{"substituent": "H", "molecule": "CC(=O)COC(=O)CN", "product": "CC(=O)[CH]OC(=O)CN + [H]", "bond_dissociation_enthalpy_kj_per_mol": 373.7}
{"substituent": "tert-butyl", "molecule": "CC(=O)COC(=O)C(N)C(C)(C)C", "product": "CC(=O)[CH]OC(=O)C(N)C(C)(C)C + [H]", "bond_dissociation_enthalpy_kj_per_mol": 376.0}
{"substituent": "dimethylamino", "molecule": "CC(=O)COC(=O)C(N)N(C)C", "product": "CC(=O)[CH]OC(=O)C(N)N(C)C + [H]", "bond_dissociation_enthalpy_kj_per_mol": 377.5}
{"substituent": "methyl", "molecule": "CC(=O)COC(=O)C(C)N", "product": "CC(=O)[CH]OC(=O)C(C)N + [H]", "bond_dissociation_enthalpy_kj_per_mol": 377.6}
{"substituent": "hydroxy", "molecule": "CC(=O)COC(=O)C(N)O", "product": "CC(=O)[CH]OC(=O)C(N)O + [H]", "bond_dissociation_enthalpy_kj_per_mol": 378.0}
{"substituent": "chloro", "molecule": "CC(=O)COC(=O)C(N)Cl", "product": "CC(=O)[CH]OC(=O)C(N)Cl + [H]", "bond_dissociation_enthalpy_kj_per_mol": 380.2}
{"substituent": "amino", "molecule": "CC(=O)COC(=O)C(N)N", "product": "CC(=O)[CH]OC(=O)C(N)N + [H]", "bond_dissociation_enthalpy_kj_per_mol": 380.8}
{"substituent": "aminomethyl", "molecule": "CC(=O)COC(=O)C(N)CN", "product": "CC(=O)[CH]OC(=O)C(N)CN + [H]", "bond_dissociation_enthalpy_kj_per_mol": 382.7}
{"substituent": "fluoro", "molecule": "CC(=O)COC(=O)C(N)F", "product": "CC(=O)[CH]OC(=O)C(N)F + [H]", "bond_dissociation_enthalpy_kj_per_mol": 383.4}
{"substituent": "acetoxy", "molecule": "CC(=O)COC(=O)C(N)OC(C)=O", "product": "CC(=O)[CH]OC(=O)C(N)OC(C)=O + [H]", "bond_dissociation_enthalpy_kj_per_mol": 383.6}
{"substituent": "bromo", "molecule": "CC(=O)COC(=O)C(N)Br", "product": "CC(=O)[CH]OC(=O)C(N)Br + [H]", "bond_dissociation_enthalpy_kj_per_mol": 384.3}
{"substituent": "methoxycarbonyl", "molecule": "COC(=O)C(N)C(=O)OCC(C)=O", "product": "COC(=O)C(N)C(=O)O[CH]C(C)=O + [H]", "bond_dissociation_enthalpy_kj_per_mol": 384.5}
{"substituent": "acetyl", "molecule": "CC(=O)COC(=O)C(N)C(C)=O", "product": "CC(=O)[CH]OC(=O)C(N)C(C)=O + [H]", "bond_dissociation_enthalpy_kj_per_mol": 385.3}
{"substituent": "trifluoromethyl", "molecule": "CC(=O)COC(=O)C(N)C(F)(F)F", "product": "CC(=O)[CH]OC(=O)C(N)C(F)(F)F + [H]", "bond_dissociation_enthalpy_kj_per_mol": 386.4}
{"substituent": "phenyl", "molecule": "CC(=O)COC(=O)C(N)c1ccccc1", "product": "CC(=O)[CH]OC(=O)C(N)c1ccccc1 + [H]", "bond_dissociation_enthalpy_kj_per_mol": 386.9}
{"substituent": "ethyl", "molecule": "CCC(N)C(=O)OCC(C)=O", "product": "CCC(N)C(=O)O[CH]C(C)=O + [H]", "bond_dissociation_enthalpy_kj_per_mol": 387.2}
{"substituent": "carboxy", "molecule": "CC(=O)COC(=O)C(N)C(=O)O", "product": "CC(=O)[CH]OC(=O)C(N)C(=O)O + [H]", "bond_dissociation_enthalpy_kj_per_mol": 389.4}
{"substituent": "hydroxymethyl", "molecule": "CC(=O)COC(=O)C(N)CO", "product": "CC(=O)[CH]OC(=O)C(N)CO + [H]", "bond_dissociation_enthalpy_kj_per_mol": 389.5}
{"substituent": "cyano", "molecule": "CC(=O)COC(=O)C(N)C#N", "product": "CC(=O)[CH]OC(=O)C(N)C#N + [H]", "bond_dissociation_enthalpy_kj_per_mol": 390.8}